Calculated positions (Å), relaxed molecules. Atoms in the order of the SMILES, hydrogens last

CSSCOc1ccccc1

atom	x (Å)	y (Å)	z (Å)
C1	1.525	-1.243	-2.411
S2	0.028	-2.071	-3.000
S3	-1.063	-2.252	-1.296
C4	-1.898	-0.643	-1.220
O5	-1.048	0.452	-0.989
C6	-0.511	0.615	0.258
C7	0.349	1.704	0.391
C8	0.939	1.974	1.616
C9	0.681	1.161	2.718
C10	-0.171	0.076	2.575
C11	-0.772	-0.208	1.348
H12	2.195	-1.190	-3.269
H13	1.291	-0.243	-2.063
H14	1.990	-1.826	-1.622
H15	-2.362	-0.453	-2.182
H16	-2.663	-0.733	-0.445
H17	0.534	2.326	-0.473
H18	1.602	2.823	1.711
H19	1.142	1.369	3.672
H20	-0.375	-0.568	3.418
H21	-1.413	-1.071	1.264

Angles: C1–S2–S3 102°, S2–S3–C4 102°, S3–C4–O5 115°, C4–O5–C6 119°, O5–C6–C7 115°, O5–C6–C11 125°, C7–C6–C11 120°, C6–C7–C8 120°, C7–C8–C9 120°, C8–C9–C10 119°, C9–C10–C11 121°, C6–C11–C10 119°

C#CCCC[N+](=O)[O-]

atom	x (Å)	y (Å)	z (Å)
C1	-0.159	2.293	1.610
C2	-0.499	1.658	0.644
C3	-0.894	0.836	-0.499
C4	-0.869	-0.658	-0.170
C5	0.495	-1.151	0.256
N6	1.508	-1.060	-0.849
O7	2.677	-0.976	-0.513
O8	1.109	-1.108	-2.003
H9	0.135	2.871	2.451
H10	-0.233	1.040	-1.342
H11	-1.899	1.118	-0.813
H12	-1.211	-1.225	-1.033
H13	-1.552	-0.858	0.656
H14	0.914	-0.576	1.076
H15	0.479	-2.204	0.528

Angles: C1–C2–C3 178°, C2–C3–C4 112°, C3–C4–C5 113°, C4–C5–N6 112°, C5–N6–O7 117°, C5–N6–O8 118°, O7–N6–O8 125°